Electron affinities of radicals, calculated (isolated molecules, 298.15 K, from a machine-learned potential, ±0.02 eV)

radical: anion | electron affinity (eV)
Cc1cocc1CC[O]: Cc1cocc1CC[O-] | 2.127
O=C(O)C(=O)[C]1CO1: O=C(O)C(=O)[C-]1CO1 | 2.571
C=CC[N]C(=O)OCS: C=CC[N-]C(=O)OCS | 3.042
C=CCNC(=O)OC[S]: C=CCNC(=O)OC[S-] | 2.375
O=CC(O)[C](O)C(=O)O: O=CC(O)[C-](O)C(=O)O | 1.882
[O]C(=O)C(O)C(O)C=O: O=CC(O)C(O)C(=O)[O-] | 4.575